## Bond lengths and angles (computed, gas phase, atoms numbered as in the SMILES, hydrogens last)

### COc1ccc(C)cn1

| bond | length (Å) |
| --- | --- |
| C1-O2 | 1.424 |
| O2-C3 | 1.348 |
| C3:C4 | 1.403 |
| C4:C5 | 1.375 |
| C5:C6 | 1.403 |
| C6-C7 | 1.500 |
| C6:C8 | 1.381 |
| C8:N9 | 1.346 |
| N9:C3 | 1.316 |
| C1-H10 | 1.088 |
| C1-H11 | 1.088 |
| C1-H12 | 1.084 |
| C4-H13 | 1.079 |
| C5-H14 | 1.082 |
| C7-H15 | 1.088 |
| C7-H16 | 1.090 |
| C7-H17 | 1.090 |
| C8-H18 | 1.083 |

| angle | value (degrees) |
| --- | --- |
| C1-O2-C3 | 116.0 |
| O2-C3-C4 | 116.5 |
| O2-C3-N9 | 119.7 |
| C4-C3-N9 | 123.8 |
| C3-C4-C5 | 117.7 |
| C4-C5-C6 | 120.2 |
| C5-C6-C7 | 121.6 |
| C5-C6-C8 | 116.6 |
| C7-C6-C8 | 121.8 |
| C6-C8-N9 | 124.6 |
| C8-N9-C3 | 117.2 |

### COc1ccc(CN)cn1

| bond | length (Å) |
| --- | --- |
| C1-O2 | 1.424 |
| O2-C3 | 1.347 |
| C3:C4 | 1.405 |
| C4:C5 | 1.375 |
| C5:C6 | 1.404 |
| C6-C7 | 1.502 |
| C7-N8 | 1.463 |
| C6:C9 | 1.380 |
| C9:N10 | 1.347 |
| N10:C3 | 1.316 |
| C1-H11 | 1.088 |
| C1-H12 | 1.085 |
| C1-H13 | 1.088 |
| C4-H14 | 1.079 |
| C5-H15 | 1.081 |
| C7-H16 | 1.095 |
| C7-H17 | 1.092 |
| N8-H18 | 1.011 |
| N8-H19 | 1.012 |
| C9-H20 | 1.084 |

| angle | value (degrees) |
| --- | --- |
| C1-O2-C3 | 116.0 |
| O2-C3-C4 | 116.4 |
| O2-C3-N10 | 119.7 |
| C4-C3-N10 | 123.9 |
| C3-C4-C5 | 117.8 |
| C4-C5-C6 | 119.7 |
| C5-C6-C7 | 121.3 |
| C5-C6-C9 | 117.1 |
| C7-C6-C9 | 121.6 |
| C6-C7-N8 | 110.4 |
| C6-C9-N10 | 124.4 |
| C9-N10-C3 | 117.0 |

### COc1ccc(CN)nc1

| bond | length (Å) |
| --- | --- |
| C1-O2 | 1.415 |
| O2-C3 | 1.356 |
| C3:C4 | 1.386 |
| C4:C5 | 1.395 |
| C5:C6 | 1.385 |
| C6-C7 | 1.508 |
| C7-N8 | 1.459 |
| C6:N9 | 1.344 |
| N9:C10 | 1.324 |
| C10:C3 | 1.400 |
| C1-H11 | 1.084 |
| C1-H12 | 1.091 |
| C1-H13 | 1.091 |
| C4-H14 | 1.079 |
| C5-H15 | 1.081 |
| C7-H16 | 1.090 |
| C7-H17 | 1.091 |
| N8-H18 | 1.013 |
| N8-H19 | 1.012 |
| C10-H20 | 1.083 |

| angle | value (degrees) |
| --- | --- |
| C1-O2-C3 | 116.5 |
| O2-C3-C4 | 125.7 |
| O2-C3-C10 | 116.0 |
| C4-C3-C10 | 118.3 |
| C3-C4-C5 | 117.9 |
| C4-C5-C6 | 120.1 |
| C5-C6-C7 | 122.5 |
| C5-C6-N9 | 121.6 |
| C7-C6-N9 | 115.9 |
| C6-C7-N8 | 114.7 |
| C6-N9-C10 | 118.5 |
| N9-C10-C3 | 123.5 |

### COc1ccc(Cl)cn1

| bond | length (Å) |
| --- | --- |
| C1-O2 | 1.426 |
| O2-C3 | 1.344 |
| C3:C4 | 1.404 |
| C4:C5 | 1.376 |
| C5:C6 | 1.396 |
| C6-Cl7 | 1.728 |
| C6:C8 | 1.379 |
| C8:N9 | 1.342 |
| N9:C3 | 1.319 |
| C1-H10 | 1.087 |
| C1-H11 | 1.087 |
| C1-H12 | 1.084 |
| C4-H13 | 1.079 |
| C5-H14 | 1.080 |
| C8-H15 | 1.081 |

| angle | value (degrees) |
| --- | --- |
| C1-O2-C3 | 116.2 |
| O2-C3-C4 | 116.4 |
| O2-C3-N9 | 119.7 |
| C4-C3-N9 | 123.9 |
| C3-C4-C5 | 118.0 |
| C4-C5-C6 | 118.4 |
| C5-C6-Cl7 | 120.5 |
| C5-C6-C8 | 119.3 |
| Cl7-C6-C8 | 120.2 |
| C6-C8-N9 | 122.6 |
| C8-N9-C3 | 117.7 |

### COc1ccc(NC(C)=O)cn1

| bond | length (Å) |
| --- | --- |
| C1-O2 | 1.424 |
| O2-C3 | 1.348 |
| C3:C4 | 1.400 |
| C4:C5 | 1.378 |
| C5:C6 | 1.403 |
| C6-N7 | 1.407 |
| N7-C8 | 1.368 |
| C8-C9 | 1.510 |
| C8=O10 | 1.216 |
| C6:C11 | 1.385 |
| C11:N12 | 1.339 |
| N12:C3 | 1.319 |
| C1-H13 | 1.085 |
| C1-H14 | 1.088 |
| C1-H15 | 1.088 |
| C4-H16 | 1.079 |
| C5-H17 | 1.077 |
| N7-H18 | 1.005 |
| C9-H19 | 1.085 |
| C9-H20 | 1.088 |
| C9-H21 | 1.089 |
| C11-H22 | 1.085 |

| angle | value (degrees) |
| --- | --- |
| C1-O2-C3 | 116.1 |
| O2-C3-C4 | 116.9 |
| O2-C3-N12 | 119.7 |
| C4-C3-N12 | 123.4 |
| C3-C4-C5 | 118.9 |
| C4-C5-C6 | 118.4 |
| C5-C6-N7 | 124.2 |
| C5-C6-C11 | 117.9 |
| N7-C6-C11 | 117.9 |
| C6-N7-C8 | 128.1 |
| N7-C8-C9 | 114.1 |
| N7-C8-O10 | 123.7 |
| C9-C8-O10 | 122.2 |
| C6-C11-N12 | 124.1 |

### COc1ccc(NC(C)=O)nc1

| bond | length (Å) |
| --- | --- |
| C1-O2 | 1.415 |
| O2-C3 | 1.358 |
| C3:C4 | 1.388 |
| C4:C5 | 1.392 |
| C5:C6 | 1.390 |
| C6-N7 | 1.402 |
| N7-C8 | 1.367 |
| C8-C9 | 1.509 |
| C8=O10 | 1.217 |
| C6:N11 | 1.336 |
| N11:C12 | 1.326 |
| C12:C3 | 1.395 |
| C1-H13 | 1.084 |
| C1-H14 | 1.091 |
| C1-H15 | 1.091 |
| C4-H16 | 1.079 |
| C5-H17 | 1.076 |
| N7-H18 | 1.006 |
| C9-H19 | 1.088 |
| C9-H20 | 1.086 |
| C9-H21 | 1.089 |
| C12-H22 | 1.082 |

| angle | value (degrees) |
| --- | --- |
| C1-O2-C3 | 116.4 |
| O2-C3-C4 | 125.7 |
| O2-C3-C12 | 116.2 |
| C4-C3-C12 | 118.1 |
| C3-C4-C5 | 119.2 |
| C4-C5-C6 | 118.1 |
| C5-C6-N7 | 124.2 |
| C5-C6-N11 | 123.1 |
| N7-C6-N11 | 112.7 |
| C6-N7-C8 | 128.5 |
| N7-C8-C9 | 114.3 |
| N7-C8-O10 | 123.7 |
| C9-C8-O10 | 122.0 |
| C6-N11-C12 | 118.2 |